## Computed conformers (isolated molecules, atoms numbered as in the SMILES, hydrogens last, from a machine-learned potential, ±0.1 kcal/mol)

### O/N=C\c1ccc(NO)c(Br)n1

conformer,shape,ΔE (kcal/mol)
1,H13-O1-N2-C3 -180°; N2-C3-C4-C5 1°; C6-C7-N8-O9 26°; C7-N8-O9-H18 -123°,0.00
2,H13-O1-N2-C3 0°; N2-C3-C4-C5 180°; C6-C7-N8-O9 25°; C7-N8-O9-H18 -125°; hydrogen bond O1-H···N12 1.78 Å,0.35
3,H13-O1-N2-C3 -180°; N2-C3-C4-C5 0°; C6-C7-N8-O9 -26°; C7-N8-O9-H18 -61°,2.70
4,H13-O1-N2-C3 0°; N2-C3-C4-C5 179°; C6-C7-N8-O9 -26°; C7-N8-O9-H18 -63°; hydrogen bond O1-H···N12 1.78 Å,3.26
5,H13-O1-N2-C3 -180°; N2-C3-C4-C5 -179°; C6-C7-N8-O9 -27°; C7-N8-O9-H18 124°,4.64

### CO[C@H]1C[C@H]2CCNCS[C@@H]2CC[C@H]1OC[C@H]1C[C@]1(OC)[N+](=O)[O-]

conformer,shape,ΔE (kcal/mol)
1,C1-O2-C3-C4 80°; C13-C14-O15-C16 -137°; C14-O15-C16-C17 -172°; O15-C16-C17-C18 -160°; C18-C19-O20-C21 147°,0.00
2,C1-O2-C3-C4 178°; C13-C14-O15-C16 -62°; C14-O15-C16-C17 -158°; O15-C16-C17-C18 -158°; C18-C19-O20-C21 149°,0.38
3,C1-O2-C3-C4 79°; C13-C14-O15-C16 -144°; C14-O15-C16-C17 173°; O15-C16-C17-C18 -29°; C18-C19-O20-C21 141°,1.46
4,C1-O2-C3-C4 79°; C13-C14-O15-C16 -141°; C14-O15-C16-C17 80°; O15-C16-C17-C18 -168°; C18-C19-O20-C21 -70°,1.49
5,C1-O2-C3-C4 80°; C13-C14-O15-C16 -136°; C14-O15-C16-C17 78°; O15-C16-C17-C18 77°; C18-C19-O20-C21 -68°,1.86